Computed vibrations (gas phase, harmonic)

CC(=O)/C(=C\N)C1CC1, C7H11NO

Frequencies (harmonic, cm-1): 81, 90, 138, 164, 188, 204, 268, 356, 378, 414, 455, 504, 588, 627, 714, 754, 799, 840, 904, 934, 977, 988, 1042, 1047, 1053, 1082, 1097, 1142, 1205, 1211, 1224, 1267, 1331, 1381, 1408, 1435, 1468, 1470, 1484, 1512, 1541, 1649, 1713, 3046, 3115, 3125, 3140, 3149, 3162, 3175, 3228, 3241, 3506, 3738
Zero-point energy: 447.1 kJ/mol
Entropy at 298.15 K (vibrations below 60 cm^-1 counted as 60): 401.0 J/(mol K)
Rotational constants (GHz): 2.206, 1.418, 0.915

CC(=O)Oc1ccc(CC#N)[nH]1, C8H8N2O2

Frequencies (harmonic, cm-1): 23, 39, 58, 77, 97, 159, 229, 289, 326, 353, 363, 407, 472, 554, 593, 596, 629, 663, 728, 767, 778, 838, 923, 931, 939, 999, 1012, 1045, 1062, 1071, 1193, 1216, 1271, 1276, 1311, 1344, 1413, 1453, 1471, 1480, 1487, 1491, 1560, 1640, 1799, 2298, 3048, 3069, 3115, 3144, 3186, 3253, 3277, 3638
Zero-point energy: 397.5 kJ/mol
Entropy at 298.15 K (vibrations below 60 cm^-1 counted as 60): 453.6 J/(mol K)
Rotational constants (GHz): 1.650, 0.576, 0.446